# Geometry and vibrations (computed, isolated molecules, Å, at the energy minimum)

## O=C(OCOC(F)(F)F)c1cccc(C(=O)C2CCNCC2)c1, C15H16F3NO4

39
O=C(OCOC(F)(F)F)c1cccc(C(=O)C2CCNCC2)c1
H -0.2775 0.8189 -5.8595
H -1.2520 -1.8252 5.9392
H -0.8304 1.5438 3.5346
C -0.9671 1.1948 -5.1098
N -1.3099 -1.4665 4.9968
C -1.1252 0.4945 3.5722
F 1.0331 3.0267 -4.2856
O -0.6197 0.7088 -3.8343
C 0.6236 0.1710 -3.7043
H 2.8034 -1.0360 -2.8627
C -0.6836 -1.8011 2.6737
H 0.1483 0.0650 5.2513
C 2.1418 -0.8185 -2.0368
H 0.7406 -0.1986 2.7791
C 0.0578 0.1228 -1.2552
H -1.5135 0.4836 5.6900
H 3.4168 -1.6468 -0.5290
H -1.7313 -1.9320 2.3955
C -0.9092 -0.0651 4.9689
H -0.7887 -3.3154 4.1999
F -0.0720 4.5380 -5.3440
H -1.9900 0.8960 -5.2969
O -0.9990 2.6087 -5.1053
C -0.5800 0.1602 1.1388
C -0.3254 -0.3110 2.5551
C -0.4886 -2.2723 4.1063
C 0.1766 3.2443 -5.2842
H 0.5833 -2.2075 4.3573
C 0.3945 -0.2107 0.0578
C 1.6072 -0.8525 0.3091
H -2.1833 0.4416 3.3191
O -1.5731 0.8002 0.8582
H -0.8802 0.6235 -1.4397
C 2.4775 -1.1545 -0.7352
H 1.8868 -1.1184 1.3183
H -0.0776 -2.4036 1.9953
F 0.7863 2.8756 -6.4106
C 0.9267 -0.1804 -2.2957
O 1.3730 -0.0021 -4.6276

Harmonic vibrations (cm^-1): 12, 15, 27, 31, 54, 66, 79, 100, 118, 127, 168, 186, 217, 231, 263, 264, 304, 316, 374, 380, 394, 418, 427, 445, 458, 471, 482, 514, 547, 556, 607, 650, 660, 677, 688, 705, 724, 771, 784, 818, 828, 830, 858, 862, 881, 922, 933, 961, 971, 1003, 1012, 1014, 1018, 1038, 1067, 1081, 1084, 1114, 1122, 1126, 1144, 1172, 1172, 1184, 1189, 1206, 1216, 1236, 1263, 1287, 1304, 1308, 1315, 1324, 1335, 1345, 1350, 1352, 1357, 1373, 1412, 1430, 1455, 1466, 1480, 1488, 1495, 1505, 1514, 1520, 1527, 1635, 1647, 1740, 1799, 2921, 2927, 3021, 3042, 3058, 3085, 3089, 3093, 3114, 3122, 3192, 3201, 3206, 3216, 3229, 3545
Zero-point energy: 798.2 kJ/mol
Entropy at 298.15 K (vibrations below 60 cm^-1 counted as 60): 623.2 J/(mol K)
Rotational constants (GHz): 0.619, 0.094, 0.087

## O=C(OCOC(F)(F)F)n1nnnc1C(F)(F)F, C5H2F6N4O3

20
O=C(OCOC(F)(F)F)n1nnnc1C(F)(F)F
N -3.1907 0.7632 1.3869
F 4.0731 -1.8231 0.5115
C -0.2855 -0.1630 -0.4403
N -1.3761 0.0468 0.4445
C -2.4311 0.8970 0.3400
C 3.4275 -0.6604 0.6112
H 1.4318 -1.2949 -1.7937
H 1.9742 -2.3790 -0.4558
F -3.8631 2.4805 -0.5458
O 2.6500 -0.4255 -0.4754
F 4.3089 0.3109 0.6864
F -2.8450 1.2034 -1.9424
O -0.1541 0.4595 -1.4459
F -1.7636 2.7608 -0.9084
C -2.7257 1.8534 -0.7891
F 2.7232 -0.6978 1.7370
O 0.4918 -1.1292 0.0373
N -1.5173 -0.6270 1.6190
C 1.6593 -1.3809 -0.7385
N -2.5878 -0.1946 2.1615

Harmonic vibrations (cm^-1): 13, 19, 32, 47, 87, 102, 119, 150, 179, 196, 228, 289, 336, 353, 399, 410, 446, 466, 526, 554, 564, 608, 617, 657, 687, 708, 755, 767, 779, 829, 869, 967, 1002, 1051, 1096, 1131, 1158, 1187, 1222, 1225, 1227, 1250, 1264, 1326, 1348, 1354, 1368, 1458, 1474, 1520, 1582, 1862, 3129, 3206
Zero-point energy: 276.3 kJ/mol
Entropy at 298.15 K (vibrations below 60 cm^-1 counted as 60): 527.6 J/(mol K)
Rotational constants (GHz): 0.912, 0.202, 0.186

## O=C(OCO[C@H]1CCOCN1)[C@H]1C[C@H]2CC[C@@H]2CCN1, C14H24N2O4

44
O=C(OCO[C@H]1CCOCN1)[C@H]1C[C@H]2CC[C@@H]2CCN1
C -0.9635 3.1226 0.0279
H 1.0583 -4.2219 1.3854
O 0.7334 1.5952 -4.5651
H -2.0077 2.9543 -0.2313
C 0.1134 -3.6749 1.4429
C 0.8277 -1.5132 2.7510
C -0.1929 -0.4001 0.7564
H 1.4179 1.8798 -2.0390
H 0.6659 0.6196 2.4477
H -0.4100 -3.3677 -0.6285
N 0.4668 1.5564 -2.1839
C -0.9932 0.7733 0.2418
H -1.4327 2.3565 -2.2807
H -1.4592 -1.4478 -0.4022
H -1.1635 2.3427 -4.8636
H 0.1780 3.2513 -5.5767
H 0.9867 -2.4443 -0.1029
C 0.8143 -3.2585 3.9989
H -0.8479 3.9061 0.7677
H 1.9954 -1.4422 4.6981
C -0.0136 -2.7811 0.2003
C -0.4025 2.7276 -2.2383
C -0.1406 2.7035 -4.6938
H 0.2284 -1.3242 4.8377
C 0.3931 0.8258 -3.4237
H 1.7512 -3.7630 3.7591
O -0.4436 1.9418 0.6353
H 0.2785 -3.8349 4.7499
O -0.2198 3.5117 -1.0789
H 0.8890 4.0235 -3.3338
H 1.0896 -0.0069 -3.4018
H -0.6864 -4.4176 1.4512
H -0.9764 -2.6334 2.9655
H -0.8313 4.3919 -3.5359
C 0.0632 -2.8512 2.7136
N -0.8885 -1.6284 0.4111
C -0.1030 3.5846 -3.4513
C 0.0920 -0.2881 2.2575
H 1.7836 -1.6229 2.2263
H 0.7707 -0.3238 0.2251
O -1.9812 0.6867 -0.4412
H -0.8584 -0.2047 2.7920
H -0.6300 0.4478 -3.5302
C 1.0489 -1.7519 4.2604

Harmonic vibrations (cm^-1): 20, 23, 52, 71, 83, 109, 119, 129, 150, 193, 235, 259, 267, 278, 295, 320, 327, 364, 384, 401, 438, 452, 470, 475, 501, 531, 552, 624, 638, 643, 674, 727, 764, 770, 827, 836, 860, 862, 887, 911, 919, 928, 938, 944, 949, 973, 984, 1015, 1025, 1027, 1074, 1074, 1091, 1102, 1107, 1128, 1131, 1140, 1146, 1168, 1176, 1197, 1200, 1210, 1214, 1220, 1234, 1241, 1248, 1260, 1262, 1284, 1288, 1294, 1304, 1316, 1325, 1344, 1350, 1350, 1364, 1373, 1377, 1388, 1398, 1408, 1416, 1420, 1425, 1449, 1478, 1484, 1488, 1491, 1491, 1498, 1505, 1509, 1510, 1514, 1519, 1793, 2931, 2965, 2984, 3008, 3010, 3020, 3026, 3031, 3049, 3050, 3055, 3056, 3070, 3081, 3084, 3093, 3106, 3111, 3119, 3123, 3136, 3171, 3496, 3557
Zero-point energy: 1018.8 kJ/mol
Entropy at 298.15 K (vibrations below 60 cm^-1 counted as 60): 573.6 J/(mol K)
Rotational constants (GHz): 0.741, 0.161, 0.144

## O=C(OCOCCCc1ccc[nH]1)c1nnn[nH]1, C10H13N5O3

31
O=C(OCOCCCc1ccc[nH]1)c1nnn[nH]1
N -1.1327 1.2513 -0.4005
C -2.4938 1.1706 -2.1472
O 0.3474 -2.2072 1.4199
N 1.6973 2.3021 0.1472
C -2.0812 -0.4307 1.2014
H 4.7055 1.8302 -0.5844
C -0.6512 -2.3444 0.3936
H -2.9864 -0.2113 1.7690
C -2.0904 0.3251 -0.0891
N 3.7748 2.1609 -0.3900
H -0.7212 2.5290 -2.0537
N 2.1809 3.5209 -0.2029
C 2.7617 0.0110 0.2665
H 1.8581 -2.4149 0.0363
C -1.9814 -1.9423 0.9836
O 3.7819 -0.6136 0.0997
C 2.7061 1.4706 0.0217
N 3.4310 3.4445 -0.5267
H -2.9422 1.3719 -3.1043
C -2.9518 0.2523 -1.1637
O 1.6034 -0.4640 0.6732
H -1.2393 -0.0998 1.8118
H -0.3425 1.5087 0.1701
C -1.3658 1.7723 -1.6439
H -2.1201 -2.4741 1.9263
H -3.8202 -0.3820 -1.2291
H -0.6558 -3.3838 0.0607
H 2.3183 -2.0896 1.7412
H -0.4053 -1.6977 -0.4520
C 1.5873 -1.9019 0.9605
H -2.7724 -2.2641 0.3047

Harmonic vibrations (cm^-1): 17, 21, 48, 62, 73, 97, 97, 108, 154, 174, 240, 248, 265, 312, 329, 364, 420, 451, 511, 573, 606, 631, 638, 665, 684, 708, 731, 742, 799, 806, 821, 850, 872, 887, 899, 911, 933, 971, 1006, 1027, 1044, 1070, 1074, 1085, 1096, 1113, 1122, 1139, 1157, 1194, 1209, 1243, 1258, 1262, 1286, 1297, 1312, 1327, 1374, 1383, 1391, 1428, 1446, 1452, 1475, 1478, 1483, 1498, 1502, 1517, 1524, 1586, 1611, 1779, 3029, 3044, 3049, 3055, 3083, 3089, 3100, 3149, 3235, 3252, 3272, 3597, 3647
Zero-point energy: 643.4 kJ/mol
Entropy at 298.15 K (vibrations below 60 cm^-1 counted as 60): 545.1 J/(mol K)
Rotational constants (GHz): 0.558, 0.319, 0.220

## O=C(OCOc1cccc2ccccc12)[C@H]1CC[C@H]2CCC[C@H]21, C20H22O3

45
O=C(OCOc1cccc2ccccc12)[C@H]1CC[C@H]2CCC[C@H]21
H -1.9184 -0.0879 -0.6280
H -0.2138 0.6788 -4.4911
C 1.1471 -1.3941 0.2753
C -1.0574 0.1411 -2.5744
H 1.6252 0.2387 1.5926
O -0.5288 1.0564 1.9630
O -2.5872 1.5842 1.0314
H -1.8400 5.8151 -0.4677
C -1.6373 1.9872 -1.1272
C 2.4870 -2.1957 0.3726
C 0.0755 -2.4500 -0.0342
C -2.1412 2.4986 0.0961
C 1.7081 -1.6527 2.6042
H -0.7785 -2.0346 -0.5661
H -1.6929 2.5388 2.6242
H -0.3399 3.1034 -4.0829
C -1.8392 1.5439 2.2100
C -0.6793 2.4026 -3.3316
H -0.9338 4.9937 -2.6068
H 1.9198 -1.2083 3.5759
H 1.0573 -3.1328 -1.8328
C -0.3656 -0.2949 2.0207
C -2.2198 3.8464 0.3261
H 3.6952 -1.2339 1.9032
H 2.9342 -4.1328 -0.5661
H 0.2943 -4.4438 -0.9303
C -1.5630 0.5972 -1.3839
H -2.3666 0.8830 2.8887
H 3.4386 -2.9486 2.2021
O -1.2424 -1.0512 2.3451
C -1.7747 4.7537 -0.6599
C 2.9653 -2.0417 1.8264
C 2.1287 -3.6378 -0.0255
C 1.0351 -0.6771 1.6388
H 1.1756 -0.6639 -0.5338
C 0.8381 -3.5055 -0.8286
H -2.6290 4.2106 1.2583
H 1.0567 -2.5138 2.7624
H -0.3048 -2.8905 0.8885
C -1.1957 2.9081 -2.1124
C -0.6093 1.0519 -3.5570
H 3.2236 -1.7936 -0.3225
H -1.0024 -0.9218 -2.7668
C -1.2729 4.2983 -1.8509
H 1.9281 -4.2250 0.8751

Harmonic vibrations (cm^-1): 16, 27, 31, 41, 78, 87, 113, 142, 161, 173, 186, 219, 258, 277, 299, 313, 349, 381, 400, 434, 462, 472, 489, 524, 532, 545, 563, 582, 600, 614, 676, 683, 717, 738, 747, 757, 788, 798, 801, 815, 825, 867, 877, 883, 907, 908, 913, 926, 939, 964, 969, 976, 986, 1000, 1002, 1026, 1028, 1031, 1040, 1046, 1070, 1079, 1093, 1116, 1130, 1138, 1161, 1164, 1176, 1189, 1193, 1203, 1212, 1228, 1234, 1242, 1259, 1279, 1288, 1301, 1311, 1325, 1328, 1336, 1339, 1343, 1351, 1362, 1372, 1382, 1404, 1416, 1425, 1450, 1474, 1491, 1494, 1496, 1499, 1507, 1510, 1516, 1550, 1626, 1640, 1677, 1802, 3025, 3031, 3042, 3054, 3059, 3063, 3070, 3078, 3088, 3094, 3098, 3101, 3111, 3118, 3174, 3175, 3180, 3183, 3191, 3200, 3205, 3209
Zero-point energy: 1003.3 kJ/mol
Entropy at 298.15 K (vibrations below 60 cm^-1 counted as 60): 587.0 J/(mol K)
Rotational constants (GHz): 0.439, 0.184, 0.149